## Conformers, computed (gas phase, atoms numbered as in the SMILES, hydrogens last, machine-learned potential, ±0.1 kcal/mol)

### O=C[C@H]1CC[C@H](C(F)(F)F)[C@H](F)C1

conformer: shape, energy above the lowest (kcal/mol)
1: O1-C2-C3-C4 -124°; C5-C6-C7-F8 -71°; C2 on C3 axial; C7 on C6 axial; F12 on C11 equatorial, 0.00
2: O1-C2-C3-C4 -116°; C5-C6-C7-F8 -62°, 0.89
3: O1-C2-C3-C4 8°; C5-C6-C7-F8 58°, 2.20

### O=C[C@H]1CC[C@H](C(F)(F)F)[C@@H](F)C1

1: O1-C2-C3-C4 1°; C5-C6-C7-F8 174°; C2 on C3 equatorial; C7 on C6 equatorial; F12 on C11 equatorial, 0.00
2: O1-C2-C3-C4 117°; C5-C6-C7-F8 -66°; C2 on C3 equatorial; C7 on C6 equatorial; F12 on C11 equatorial, 0.70
3: O1-C2-C3-C4 13°; C5-C6-C7-F8 -68°, 3.25
4: O1-C2-C3-C4 114°; C5-C6-C7-F8 -68°, 3.83
5: O1-C2-C3-C4 -117°; C5-C6-C7-F8 -177°, 4.14

### O=C[C@H]1CC[C@@H](C(F)(F)F)[C@H](F)C1

1: O1-C2-C3-C4 -122°; C5-C6-C7-F8 62°; C2 on C3 equatorial; C7 on C6 axial; F12 on C11 axial, 0.00
2: O1-C2-C3-C4 7°; C5-C6-C7-F8 -53°; C2 on C3 axial; C7 on C6 equatorial; F12 on C11 equatorial, 0.40
3: O1-C2-C3-C4 120°; C5-C6-C7-F8 -57°; C2 on C3 equatorial; C7 on C6 axial; F12 on C11 axial, 0.99
4: O1-C2-C3-C4 -119°; C5-C6-C7-F8 -173°, 2.59
5: O1-C2-C3-C4 1°; C5-C6-C7-F8 -173°, 3.02

### C[C@H]1[C@H](S(C)(=O)=O)CCC[C@]1(N)Br

1: C2-C3-S4-C5 -168°; C10-C11-N12-H28 -177°; C1 on C2 equatorial; S4 on C3 equatorial; N12 on C11 axial; Br13 on C11 equatorial, 0.00
2: C2-C3-S4-C5 -50°; C10-C11-N12-H28 -52°; C1 on C2 equatorial; S4 on C3 equatorial; N12 on C11 axial; Br13 on C11 equatorial, 0.14
3: C2-C3-S4-C5 -171°; C10-C11-N12-H28 -50°, 4.41
4: C2-C3-S4-C5 -73°; C10-C11-N12-H28 -57°, 5.62

### C[C@H]1[C@H](S(C)(=O)=O)CCC[C@@]1(N)Br

1: C2-C3-S4-C5 88°; C10-C11-N12-H28 49°; C1 on C2 equatorial; S4 on C3 equatorial; N12 on C11 equatorial; Br13 on C11 axial, 0.00
2: C2-C3-S4-C5 -168°; C10-C11-N12-H28 51°; C1 on C2 equatorial; S4 on C3 equatorial; N12 on C11 equatorial; Br13 on C11 axial, 0.04
3: C2-C3-S4-C5 -50°; C10-C11-N12-H28 50°; C1 on C2 equatorial; S4 on C3 equatorial; N12 on C11 equatorial; Br13 on C11 axial, 0.73
4: C2-C3-S4-C5 -101°; C10-C11-N12-H28 -174°; C1 on C2 axial; S4 on C3 axial; N12 on C11 axial; Br13 on C11 equatorial, 2.81
5: C2-C3-S4-C5 86°; C10-C11-N12-H28 -68°; C1 on C2 equatorial; S4 on C3 equatorial; N12 on C11 equatorial; Br13 on C11 axial, 4.63

### C[C@H]1[C@@H](S(C)(=O)=O)CCC[C@@]1(N)Br

1: C2-C3-S4-C5 -147°; C10-C11-N12-H28 52°; C1 on C2 equatorial; S4 on C3 axial; N12 on C11 equatorial; Br13 on C11 axial, 0.00
2: C2-C3-S4-C5 95°; C10-C11-N12-H28 175°; C1 on C2 equatorial; S4 on C3 axial; N12 on C11 equatorial; Br13 on C11 axial, 0.16
3: C2-C3-S4-C5 -160°; C10-C11-N12-H28 52°, 0.37
4: C2-C3-S4-C5 -162°; C10-C11-N12-H28 56°, 0.79
5: C2-C3-S4-C5 -53°; C10-C11-N12-H28 49°, 1.06